Computed heats of reaction (isolated molecules, 298.15 K, ±0.02 eV)

| reaction | type | heat of reaction (eV) | Gibbs energy of reaction (eV) |
| --- | --- | --- | --- |
| NCc1ccc(F)s1 + C ⇌ CN + Cc1ccc(F)s1 | exchange of groups with methane | 0.194 | 0.104 |